# Electron affinities of radicals, calculated (isolated molecules, 298.15 K, machine-learned potential, ±0.018 eV)

radical: anion | electron affinity (eV)
O=C[CH]OCC(F)(F)F: O=C[CH-]OCC(F)(F)F | 2.043
O=C[CH]OCF: O=C[CH-]OCF | 1.956
O=C[CH]OCO: O=C[CH-]OCO | 1.999
[O]COCC=O: O=CCOC[O-] | 2.764